Torsional profiles, calculated (isolated molecules, the rest relaxed at each angle, atoms numbered as in the SMILES, hydrogens last, ±0.004 eV)

**FCC1C=COC=C1**

| F1-C2-C3-C4 angle (degrees) | energy (eV) |
| --- | --- |
| -150 | 0.054 |
| -120 | 0.134 |
| -90 | 0.059 |
| -60 | 0.000 |
| -30 | 0.116 |
| 0 | 0.233 |
| 30 | 0.116 |
| 60 | 0.000 |
| 90 | 0.059 |
| 120 | 0.134 |
| 150 | 0.054 |
| 180 | 0.001 |

**SCc1ccco1**

| S1-C2-C3-C4 angle (degrees) | energy (eV) |
| --- | --- |
| -150 | 0.069 |
| -120 | 0.005 |
| -90 | 0.013 |
| -60 | 0.056 |
| -30 | 0.034 |
| 0 | 0.023 |
| 30 | 0.034 |
| 60 | 0.056 |
| 90 | 0.013 |
| 120 | 0.005 |
| 150 | 0.069 |
| 180 | 0.150 |

**C#CCC(=O)OC**

| C3-C4-O6-C7 angle (degrees) | energy (eV) |
| --- | --- |
| -150 | 0.113 |
| -120 | 0.385 |
| -90 | 0.558 |
| -60 | 0.525 |
| -30 | 0.400 |
| 0 | 0.356 |
| 30 | 0.400 |
| 60 | 0.525 |
| 90 | 0.558 |
| 120 | 0.385 |
| 150 | 0.113 |
| 180 | 0.000 |

**C/N=C(/F)CC(F)(F)F**

| N2-C3-C5-C6 angle (degrees) | energy (eV) |
| --- | --- |
| -150 | 0.084 |
| -120 | 0.049 |
| -90 | 0.000 |
| -60 | 0.095 |
| -30 | 0.173 |
| 0 | 0.170 |
| 30 | 0.173 |
| 60 | 0.095 |
| 90 | 0.000 |
| 120 | 0.049 |
| 150 | 0.084 |
| 180 | 0.095 |

**CC(=O)/N=C/CF**

| C1-C2-N4-C5 angle (degrees) | energy (eV) |
| --- | --- |
| -150 | 0.014 |
| -120 | 0.003 |
| -90 | 0.034 |
| -60 | 0.096 |
| -30 | 0.188 |
| 0 | 0.231 |
| 30 | 0.188 |
| 60 | 0.096 |
| 90 | 0.034 |
| 120 | 0.003 |
| 150 | 0.014 |
| 180 | 0.057 |

**S=C=NC[C@@H]1CO1**

| N3-C4-C5-C6 angle (degrees) | energy (eV) |
| --- | --- |
| -150 | 0.110 |
| -120 | 0.030 |
| -90 | 0.000 |
| -60 | 0.066 |
| -30 | 0.104 |
| 0 | 0.026 |
| 30 | 0.011 |
| 60 | 0.135 |
| 90 | 0.207 |
| 120 | 0.082 |
| 150 | 0.008 |
| 180 | 0.063 |